Reaction energies (computed, gas phase, 298.15 K, from a machine-learned potential, ±3 kJ/mol)

{"reaction": "C#Cc1cnc([N+](=O)[O-])s1 + O -> C#Cc1cncs1 + O[N+](=O)[O-]", "type": "reverse of the nitration of the aromatic ring with nitric acid", "heat_of_reaction_kj_per_mol": 96.2, "delta_g_kj_per_mol": 91.2}
{"reaction": "C#Cc1scnc1Cl + Cl -> C#Cc1cncs1 + ClCl", "type": "reverse of the chlorination of the aromatic ring", "heat_of_reaction_kj_per_mol": 114.3, "delta_g_kj_per_mol": 112.4}
{"reaction": "CC(CCl)c1cncs1 -> C=C(C)c1cncs1 + Cl", "type": "reverse of the addition of hydrogen chloride to the C=C bond", "heat_of_reaction_kj_per_mol": 42.5, "delta_g_kj_per_mol": -1.4}
{"reaction": "C=C(CCl)c1cncs1 + Cl -> C=C(C)c1cncs1 + ClCl", "type": "reverse of the chlorination of a saturated carbon", "heat_of_reaction_kj_per_mol": 108.7, "delta_g_kj_per_mol": 106.1}
{"reaction": "ClCCCc1cncs1 -> C=CCc1cncs1 + Cl", "type": "reverse of the addition of hydrogen chloride to the C=C bond", "heat_of_reaction_kj_per_mol": 66.7, "delta_g_kj_per_mol": 20.1}
{"reaction": "CC(Cl)Cc1cncs1 -> C=CCc1cncs1 + Cl", "type": "reverse of the addition of hydrogen chloride to the C=C bond", "heat_of_reaction_kj_per_mol": 75.2, "delta_g_kj_per_mol": 29.7}
{"reaction": "CC(O)c1cncs1 -> C=Cc1cncs1 + O", "type": "reverse of the addition of water to the C=C bond", "heat_of_reaction_kj_per_mol": 37.3, "delta_g_kj_per_mol": -9.0}
{"reaction": "C1=CCC(c2cncs2)CC1 -> C=Cc1cncs1 + C=CC=C", "type": "reverse of the Diels-Alder reaction with 1,3-butadiene", "heat_of_reaction_kj_per_mol": 156.5, "delta_g_kj_per_mol": 95.2}
{"reaction": "CC(=O)O + Oc1cncs1 -> CC(=O)Oc1cncs1 + O", "type": "reverse of the hydrolysis of the C(=O)-O bond", "heat_of_reaction_kj_per_mol": 7.4, "delta_g_kj_per_mol": 13.1}
{"reaction": "CC(=O)Oc1scnc1[N+](=O)[O-] + O -> CC(=O)Oc1cncs1 + O[N+](=O)[O-]", "type": "reverse of the nitration of the aromatic ring with nitric acid", "heat_of_reaction_kj_per_mol": 107.1, "delta_g_kj_per_mol": 99.1}
{"reaction": "CC + Cc1cncs1 -> CCc1cncs1 + C", "type": "reverse of the exchange of groups with methane", "heat_of_reaction_kj_per_mol": -11.1, "delta_g_kj_per_mol": -7.6}
{"reaction": "CCc1scnc1Cl + Cl -> CCc1cncs1 + ClCl", "type": "reverse of the chlorination of the aromatic ring", "heat_of_reaction_kj_per_mol": 119.5, "delta_g_kj_per_mol": 117.2}
{"reaction": "CN(C)c1scnc1Cl + Cl -> CN(C)c1cncs1 + ClCl", "type": "reverse of the chlorination of the aromatic ring", "heat_of_reaction_kj_per_mol": 113.9, "delta_g_kj_per_mol": 111.5}
{"reaction": "CN(C)c1cnc([N+](=O)[O-])s1 + O -> CN(C)c1cncs1 + O[N+](=O)[O-]", "type": "reverse of the nitration of the aromatic ring with nitric acid", "heat_of_reaction_kj_per_mol": 110.2, "delta_g_kj_per_mol": 105.8}
{"reaction": "COC(=O)c1cnc([N+](=O)[O-])s1 + O -> COC(=O)c1cncs1 + O[N+](=O)[O-]", "type": "reverse of the nitration of the aromatic ring with nitric acid", "heat_of_reaction_kj_per_mol": 94.4, "delta_g_kj_per_mol": 89.1}
{"reaction": "CO + O=C(O)c1cncs1 -> COC(=O)c1cncs1 + O", "type": "reverse of the hydrolysis of the C(=O)-O bond", "heat_of_reaction_kj_per_mol": -21.8, "delta_g_kj_per_mol": -17.3}